Calculated isomers (gas phase, 298.15 K)

C11H13BO2 (±1 kJ/mol):

isomer: enthalpy above the lowest of these (kJ/mol)
C=C(C)c1cccc(/C=C/B(O)O)c1: 0.0
C=C(C)c1cccc(/C=C\B(O)O)c1: 7.1

C6H9ClO2 (±0.8 kJ/mol):

O=C(O)[C@H]1CCC[C@@H]1Cl: 0.0
O=C(O)[C@H]1CCC[C@H]1Cl: 0.9

C8H15NO (±1.9 kJ/mol):

C1CC[C@H]2NCO[C@H]2CC1: 0.0
C=C[C@H]1CCC[C@@H](CN)O1: 39.7
CC#CC[C@H](CO)N(C)C: 178.3